Computed tautomers (gas phase, 298.15 K, from a machine-learned potential, ±0.5 kcal/mol):

{"tautomer_a": "C=C(O)OC(F)CP(C)C", "tautomer_b": "CC(=O)OC(F)CP(C)C", "delta_h_a_to_b_kcal_per_mol": -26.2, "delta_g_a_to_b_kcal_per_mol": -26.9, "b_at_equilibrium": ">99"}
{"tautomer_a": "C=C(O)NC1CSCS1", "tautomer_b": "CC(=O)NC1CSCS1", "delta_h_a_to_b_kcal_per_mol": -23.9, "delta_g_a_to_b_kcal_per_mol": -24.9, "b_at_equilibrium": ">99"}
{"tautomer_a": "CC(O)=NC1CSCS1", "tautomer_b": "CC(=O)NC1CSCS1", "delta_h_a_to_b_kcal_per_mol": -13.7, "delta_g_a_to_b_kcal_per_mol": -14.2, "b_at_equilibrium": ">99"}
{"tautomer_a": "C=CC(N)=CC(C)=O", "tautomer_b": "C=CC(=N)CC(C)=O", "delta_h_a_to_b_kcal_per_mol": 8.6, "delta_g_a_to_b_kcal_per_mol": 9.0, "b_at_equilibrium": "<1"}
{"tautomer_a": "C=CC(=N)CC(=C)O", "tautomer_b": "C=CC(=N)CC(C)=O", "delta_h_a_to_b_kcal_per_mol": -10.3, "delta_g_a_to_b_kcal_per_mol": -11.0, "b_at_equilibrium": ">99"}
{"tautomer_a": "C=CC(N)=CC(=C)O", "tautomer_b": "C=CC(=N)CC(C)=O", "delta_h_a_to_b_kcal_per_mol": -8.3, "delta_g_a_to_b_kcal_per_mol": -9.0, "b_at_equilibrium": ">99"}
{"tautomer_a": "C=CC(=N)C=C(C)O", "tautomer_b": "C=CC(=N)CC(C)=O", "delta_h_a_to_b_kcal_per_mol": 2.4, "delta_g_a_to_b_kcal_per_mol": 1.8, "b_at_equilibrium": 5}
{"tautomer_a": "OC1=C(C(F)(F)F)CO1", "tautomer_b": "O=C1OCC1C(F)(F)F", "delta_h_a_to_b_kcal_per_mol": -28.8, "delta_g_a_to_b_kcal_per_mol": -28.4, "b_at_equilibrium": ">99"}
{"tautomer_a": "CSc1nc2cc(C(=O)O)ccc2[nH]1", "tautomer_b": "CSc1nc2ccc(C(=O)O)cc2[nH]1", "delta_h_a_to_b_kcal_per_mol": -0.2, "delta_g_a_to_b_kcal_per_mol": -0.1, "b_at_equilibrium": 54}
{"tautomer_a": "CSC1=NC2=CC(C(=O)O)C=CC2=N1", "tautomer_b": "CSc1nc2ccc(C(=O)O)cc2[nH]1", "delta_h_a_to_b_kcal_per_mol": -34.3, "delta_g_a_to_b_kcal_per_mol": -34.1, "b_at_equilibrium": ">99"}
{"tautomer_a": "CSC1=Nc2cc(=C(O)O)ccc2=N1", "tautomer_b": "CSc1nc2ccc(C(=O)O)cc2[nH]1", "delta_h_a_to_b_kcal_per_mol": -39.1, "delta_g_a_to_b_kcal_per_mol": -39.1, "b_at_equilibrium": ">99"}
{"tautomer_a": "C=c1ncccc1=C(N)O", "tautomer_b": "Cc1ncccc1C(N)=O", "delta_h_a_to_b_kcal_per_mol": -39.9, "delta_g_a_to_b_kcal_per_mol": -40.7, "b_at_equilibrium": ">99"}
{"tautomer_a": "Cc1ncccc1C(=N)O", "tautomer_b": "Cc1ncccc1C(N)=O", "delta_h_a_to_b_kcal_per_mol": -11.7, "delta_g_a_to_b_kcal_per_mol": -12.0, "b_at_equilibrium": ">99"}
{"tautomer_a": "C=C1NC=CC=C1C(=N)O", "tautomer_b": "Cc1ncccc1C(N)=O", "delta_h_a_to_b_kcal_per_mol": -32.6, "delta_g_a_to_b_kcal_per_mol": -33.3, "b_at_equilibrium": ">99"}
{"tautomer_a": "C=C1NC=CC=C1C(N)=O", "tautomer_b": "Cc1ncccc1C(N)=O", "delta_h_a_to_b_kcal_per_mol": -21.4, "delta_g_a_to_b_kcal_per_mol": -21.7, "b_at_equilibrium": ">99"}